Calculated bond strengths of C1CC2CNCC2N1 (gas phase, 298.15 K, ±0.5 kcal/mol)

bond  radicals formed                       bond dissociation enthalpy (kcal/mol)
C-H   C1C[C]2CNCC2N1 + hydrogen atom, [H]   99.3
C-H   [CH]1CNC2CNCC12 + hydrogen atom, [H]  98.5
C-H   C1CC2CNC[C]2N1 + hydrogen atom, [H]   93.4
N-H   C1CC2C[N]CC2N1 + hydrogen atom, [H]   93.2
N-H   C1CC2CNCC2[N]1 + hydrogen atom, [H]   92.6
C-H   [CH]1CC2CNCC2N1 + hydrogen atom, [H]  91.6
C-H   [CH]1NCC2CCNC12 + hydrogen atom, [H]  91.2
C-H   [CH]1NCC2NCCC12 + hydrogen atom, [H]  90.9